Reaction thermochemistry (computed, gas phase, 298.15 K, machine-learned potential, ±3 kJ/mol)

reaction	ΔH (kJ/mol)	ΔG (kJ/mol)
CN(C)c1cccnn1 + ClCl ⇌ CN(C)c1nnccc1Cl + Cl	-107	-102
CN(C)c1cccnn1 + O[N+](=O)[O-] ⇌ CN(C)c1ccc([N+](=O)[O-])nn1 + O	-118	-114
CN(C)c1cccnn1 + O[N+](=O)[O-] ⇌ CN(C)c1nnccc1[N+](=O)[O-] + O	-95	-87
CN(C)c1cccnn1 + ClCl ⇌ CN(CCl)c1cccnn1 + Cl	-135	-133
CN(C)c1cccnn1 + ClCl ⇌ CN(C)c1cc(Cl)cnn1 + Cl	-122	-120
COC(=O)c1ccc(C(=O)OC)nn1 + C ⇌ COC(=O)c1ccc(C)nn1 + COC=O	15	2
COC(=O)c1ccc(C(=O)OC)nn1 + O[N+](=O)[O-] ⇌ COC(=O)c1cc([N+](=O)[O-])c(C(=O)OC)nn1 + O	-82	-77
COC(=O)c1ccc(C(=O)OC)nn1 + ClCl ⇌ COC(=O)c1cc(Cl)c(C(=O)OC)nn1 + Cl	-100	-99
COC(=O)c1ccc(C(=O)OC)nn1 + ClCl ⇌ COC(=O)c1ccc(C(=O)OCCl)nn1 + Cl	-115	-112
COC(=O)c1ccc(C(=O)OC)nn1 + O ⇌ CO + COC(=O)c1ccc(C(=O)O)nn1	8	3
COC(=O)c1ccc(C(C)(C)C)nn1 + ClCl ⇌ COC(=O)c1cc(Cl)c(C(C)(C)C)nn1 + Cl	-104	-100
COC(=O)c1ccc(C(C)(C)C)nn1 + O[N+](=O)[O-] ⇌ COC(=O)c1nnc(C(C)(C)C)cc1[N+](=O)[O-] + O	-87	-80
COC(=O)c1ccc(C(C)(C)C)nn1 + O[N+](=O)[O-] ⇌ COC(=O)c1cc([N+](=O)[O-])c(C(C)(C)C)nn1 + O	-83	-77
COC(=O)c1ccc(C(C)(C)C)nn1 + ClCl ⇌ COC(=O)c1ccc(C(C)(C)CCl)nn1 + Cl	-121	-118
COC(=O)c1ccc(C(C)(C)C)nn1 + ClCl ⇌ COC(=O)c1nnc(C(C)(C)C)cc1Cl + Cl	-102	-100
COC(=O)c1ccc(C(C)(C)C)nn1 + O ⇌ CC(C)(C)c1ccc(C(=O)O)nn1 + CO	6	3
COC(=O)c1ccc(C(C)(C)C)nn1 + ClCl ⇌ CC(C)(C)c1ccc(C(=O)OCCl)nn1 + Cl	-116	-112
COC(=O)c1ccc(C(C)(C)C)nn1 + C ⇌ CC + COC(=O)c1ccc(C(C)C)nn1	18	11
COC(=O)c1ccc(C(F)(F)F)nn1 + ClCl ⇌ COC(=O)c1cc(Cl)c(C(F)(F)F)nn1 + Cl	-103	-100
COC(=O)c1ccc(C(F)(F)F)nn1 + C ⇌ COC(=O)c1ccc(C)nn1 + FC(F)F	-3	-13
COC(=O)c1ccc(C(F)(F)F)nn1 + O[N+](=O)[O-] ⇌ COC(=O)c1nnc(C(F)(F)F)cc1[N+](=O)[O-] + O	-78	-71
COC(=O)c1ccc(C(F)(F)F)nn1 + ClCl ⇌ COC(=O)c1nnc(C(F)(F)F)cc1Cl + Cl	-98	-96
COC(=O)c1ccc(C(F)(F)F)nn1 + C ⇌ COC=O + Cc1ccc(C(F)(F)F)nn1	15	4
COC(=O)c1ccc(C(F)(F)F)nn1 + O[N+](=O)[O-] ⇌ COC(=O)c1cc([N+](=O)[O-])c(C(F)(F)F)nn1 + O	-72	-66
COC(=O)c1ccc(C(F)(F)F)nn1 + O ⇌ CO + O=C(O)c1ccc(C(F)(F)F)nn1	11	8
COC(=O)c1ccc(C(F)(F)F)nn1 + ClCl ⇌ O=C(OCCl)c1ccc(C(F)(F)F)nn1 + Cl	-114	-110
COC(=O)c1ccc(Cc2ccccc2)nn1 + ClCl ⇌ COC(=O)c1ccc(C(Cl)c2ccccc2)nn1 + Cl	-114	-111
COC(=O)c1ccc(Cc2ccccc2)nn1 + O[N+](=O)[O-] ⇌ COC(=O)c1ccc(Cc2ccccc2[N+](=O)[O-])nn1 + O	-120	-112
COC(=O)c1ccc(Cc2ccccc2)nn1 + O[N+](=O)[O-] ⇌ COC(=O)c1ccc(Cc2cccc([N+](=O)[O-])c2)nn1 + O	-128	-120
COC(=O)c1ccc(Cc2ccccc2)nn1 + ClCl ⇌ COC(=O)c1ccc(Cc2ccc(Cl)cc2)nn1 + Cl	-122	-119
COC(=O)c1ccc(Cc2ccccc2)nn1 + O ⇌ CO + O=C(O)c1ccc(Cc2ccccc2)nn1	6	2
COC(=O)c1ccc(Cc2ccccc2)nn1 + ClCl ⇌ O=C(OCCl)c1ccc(Cc2ccccc2)nn1 + Cl	-116	-112
COC(=O)c1ccc(Cc2ccccc2)nn1 + C ⇌ COC(=O)c1ccc(C)nn1 + Cc1ccccc1	11	-6
COC(=O)c1ccc(Cc2ccccc2)nn1 + ClCl ⇌ COC(=O)c1ccc(Cc2cccc(Cl)c2)nn1 + Cl	-123	-120
COC(=O)c1ccc(Cl)nn1 + O[N+](=O)[O-] ⇌ COC(=O)c1nnc(Cl)cc1[N+](=O)[O-] + O	-78	-73
COC(=O)c1ccc(Cl)nn1 + C ⇌ COC=O + Cc1ccc(Cl)nn1	17	6
COC(=O)c1ccc(Cl)nn1 + ClCl ⇌ COC(=O)c1nnc(Cl)cc1Cl + Cl	-98	-96
COC(=O)c1ccc(Cl)nn1 + ClCl ⇌ COC(=O)c1cc(Cl)c(Cl)nn1 + Cl	-110	-107
COC(=O)c1ccc(Cl)nn1 + ClCl ⇌ O=C(OCCl)c1ccc(Cl)nn1 + Cl	-115	-111
COC(=O)c1ccc(Cl)nn1 + O ⇌ CO + O=C(O)c1ccc(Cl)nn1	10	6
COC(=O)c1ccc(Cl)nn1 + O[N+](=O)[O-] ⇌ COC(=O)c1cc([N+](=O)[O-])c(Cl)nn1 + O	-79	-73
COC(=O)c1ccc(N)nn1 + ClCl ⇌ Nc1ccc(C(=O)OCCl)nn1 + Cl	-117	-114
COC(=O)c1ccc(N)nn1 + O[N+](=O)[O-] ⇌ COC(=O)c1cc([N+](=O)[O-])c(N)nn1 + O	-116	-110
COC(=O)c1ccc(N)nn1 + ClCl ⇌ COC(=O)c1cc(Cl)c(N)nn1 + Cl	-122	-120
COC(=O)c1ccc(N)nn1 + ClCl ⇌ COC(=O)c1nnc(N)cc1Cl + Cl	-100	-98
COC(=O)c1ccc(N)nn1 + O ⇌ CO + Nc1ccc(C(=O)O)nn1	6	2
COC(=O)c1ccc(N)nn1 + O[N+](=O)[O-] ⇌ COC(=O)c1nnc(N)cc1[N+](=O)[O-] + O	-85	-79
COC(=O)c1ccc(N)nn1 + C ⇌ COC=O + Cc1ccc(N)nn1	26	16
COC(=O)c1ccc(NC(C)=O)nn1 + O ⇌ CC(=O)Nc1ccc(C(=O)O)nn1 + CO	8	4
COC(=O)c1ccc(NC(C)=O)nn1 + O[N+](=O)[O-] ⇌ COC(=O)c1nnc(NC(C)=O)cc1[N+](=O)[O-] + O	-82	-76
COC(=O)c1ccc(NC(C)=O)nn1 + O[N+](=O)[O-] ⇌ COC(=O)c1cc([N+](=O)[O-])c(NC(C)=O)nn1 + O	-82	-72
COC(=O)c1ccc(NC(C)=O)nn1 + O ⇌ CC(=O)O + COC(=O)c1ccc(N)nn1	4	-2
COC(=O)c1ccc(NC(C)=O)nn1 + ClCl ⇌ COC(=O)c1nnc(NC(C)=O)cc1Cl + Cl	-99	-97
COC(=O)c1ccc(NC(C)=O)nn1 + ClCl ⇌ COC(=O)c1cc(Cl)c(NC(C)=O)nn1 + Cl	-100	-96
COC(=O)c1ccc(NC(C)=O)nn1 + C ⇌ CC + COC(=O)c1ccc(NC=O)nn1	39	38
COC(=O)c1ccc(NC(C)=O)nn1 + ClCl ⇌ CC(=O)Nc1ccc(C(=O)OCCl)nn1 + Cl	-116	-112